**Calculated isomers (isolated molecules, 298.15 K, ±0.3 kcal/mol)**

C8H13FO:

isomer,ΔH relative to the lowest isomer listed (kcal/mol)
O=C[C@H]1CC[C@H](CF)CC1,0.0
O=C[C@H]1CC[C@@H](CF)CC1,0.2

C4H4N2O2:

isomer,ΔH relative to the lowest isomer listed (kcal/mol)
N#C[C@@H]1C(=O)N[C@@H]1O,0.0
N#C[C@@H]1NC(=O)[C@@H]1O,8.2
CC(=O)c1ncno1,16.7
c1nc2c(o1)NCO2,34.9
N#CC[C@@H](C=O)N=O,55.5
N#C/C=C\C[N+](=O)[O-],66.9

C15H13F:

isomer,ΔH relative to the lowest isomer listed (kcal/mol)
C/C(=C/c1ccc(F)cc1)c1ccccc1,0.0
C/C(=C\c1ccc(F)cc1)c1ccccc1,0.5